Calculated positions (Å), a relaxed molecule. Atoms in the order of the SMILES, hydrogens last

C#CC[C@@H](C)N

atom x y z
C1 2.103 2.024 0.790
C2 1.200 1.235 0.911
C3 0.112 0.263 1.000
C4 -0.108 -0.479 -0.318
C5 -1.213 -1.507 -0.167
N6 -0.493 0.494 -1.335
H7 2.898 2.723 0.705
H8 0.337 -0.457 1.789
H9 -0.813 0.776 1.267
H10 0.828 -0.999 -0.565
H11 -1.391 -2.022 -1.112
H12 -2.140 -1.018 0.131
H13 -0.950 -2.257 0.579
H14 -0.607 0.037 -2.230
H15 0.238 1.186 -1.445

Bonds of each atom but hydrogen, with their lengths:
C1: C2 1.205, H7 1.062
C2: C1 1.205, C3 1.462
C3: C2 1.462, C4 1.528, H8 1.092, H9 1.091
C4: C3 1.528, C5 1.517, N6 1.459, H10 1.099
C5: C4 1.517, H11 1.091, H12 1.090, H13 1.090
N6: C4 1.459, H14 1.011, H15 1.013

Triple bond: C1#C2

Angles: C1–C2–C3 178°, C2–C3–C4 112°, C3–C4–C5 110°, C3–C4–N6 108°, C5–C4–N6 109°